## Conformers (computed, gas phase, atoms numbered as in the SMILES, hydrogens last, ±0.4 kJ/mol)

### COc1nnc(CN/C=N/[C@H]2CC[C@H]3CC[C@H]3C2)[nH]1

| conformer | shape | energy above the lowest (kJ/mol) |
| --- | --- | --- |
| 1 | C1-O2-C3-N4 0°; N5-C6-C7-N8 114°; C6-C7-N8-C9 72°; C7-N8-C9-N10 1°; C9-N10-C11-C12 122°; hydrogen bond N19-H···N10 2.11 Å | 0.00 |
| 2 | C1-O2-C3-N4 0°; N5-C6-C7-N8 -112°; C6-C7-N8-C9 -72°; C7-N8-C9-N10 -2°; C9-N10-C11-C12 118°; hydrogen bond N19-H···N10 2.12 Å | 0.96 |
| 3 | C1-O2-C3-N4 0°; N5-C6-C7-N8 -113°; C6-C7-N8-C9 -71°; C7-N8-C9-N10 -2°; C9-N10-C11-C12 -22°; hydrogen bond N19-H···N10 2.10 Å | 4.19 |
| 4 | C1-O2-C3-N4 177°; N5-C6-C7-N8 -114°; C6-C7-N8-C9 -74°; C7-N8-C9-N10 -3°; C9-N10-C11-C12 95°; hydrogen bond N19-H···N10 2.14 Å | 5.57 |
| 5 | C1-O2-C3-N4 0°; N5-C6-C7-N8 -115°; C6-C7-N8-C9 -73°; C7-N8-C9-N10 -1°; C9-N10-C11-C12 -62°; hydrogen bond N19-H···N10 2.11 Å | 13.68 |

### COc1nnc(Cl)c(N(C)C)n1

| conformer | shape | energy above the lowest (kJ/mol) |
| --- | --- | --- |
| 1 | C1-O2-C3-N4 0°; C6-C8-N9-C10 169° | 0.00 |
| 2 | C1-O2-C3-N4 179°; C6-C8-N9-C10 170° | 7.69 |

### COc1nnc(F)c(C#Cc2cccnn2)n1

| conformer | shape | energy above the lowest (kJ/mol) |
| --- | --- | --- |
| 1 | C1-O2-C3-N4 0° | 0.00 |
| 2 | C1-O2-C3-N4 0° | 0.34 |
| 3 | C1-O2-C3-N4 -179° | 5.54 |

### COc1nnc(N(C)/C=C/C#N)[nH]1

| conformer | shape | energy above the lowest (kJ/mol) |
| --- | --- | --- |
| 1 | C1-O2-C3-N4 1°; N5-C6-N7-C8 11°; C6-N7-C9-C10 179° | 0.00 |
| 2 | C1-O2-C3-N4 -1°; N5-C6-N7-C8 -136°; C6-N7-C9-C10 -164° | 5.44 |
| 3 | C1-O2-C3-N4 0°; N5-C6-N7-C8 14°; C6-N7-C9-C10 5° | 5.51 |
| 4 | C1-O2-C3-N4 0°; N5-C6-N7-C8 -179°; C6-N7-C9-C10 0° | 8.86 |
| 5 | C1-O2-C3-N4 -178°; N5-C6-N7-C8 -13°; C6-N7-C9-C10 -179° | 28.63 |

### COc1nnc(N(CNC(C)=O)C[C@H]2C[C@H]3COC[C@@H]3[C@@H](F)S2)o1

| conformer | shape | energy above the lowest (kJ/mol) |
| --- | --- | --- |
| 1 | C1-O2-C3-N4 -1°; N5-C6-N7-C8 160°; C6-N7-C8-N9 -96°; N7-C8-N9-C10 76°; C8-N9-C10-C11 -174°; C13 on C14 equatorial; C17 on C16 equatorial; C19 on C20 equatorial; F22 on C21 equatorial | 0.00 |
| 2 | C1-O2-C3-N4 0°; N5-C6-N7-C8 175°; C6-N7-C8-N9 -77°; N7-C8-N9-C10 122°; C8-N9-C10-C11 -179°; C13 on C14 equatorial; C17 on C16 equatorial; C19 on C20 equatorial; F22 on C21 equatorial | 0.05 |
| 3 | C1-O2-C3-N4 0°; N5-C6-N7-C8 172°; C6-N7-C8-N9 -73°; N7-C8-N9-C10 -96°; C8-N9-C10-C11 -178° | 1.78 |
| 4 | C1-O2-C3-N4 -1°; N5-C6-N7-C8 -167°; C6-N7-C8-N9 -98°; N7-C8-N9-C10 -80°; C8-N9-C10-C11 173°; C13 on C14 equatorial; C17 on C16 equatorial; C19 on C20 equatorial; F22 on C21 equatorial | 4.99 |
| 5 | C1-O2-C3-N4 -1°; N5-C6-N7-C8 -171°; C6-N7-C8-N9 -74°; N7-C8-N9-C10 -92°; C8-N9-C10-C11 172° | 5.12 |

### COc1nnc(/N=C/[C@H]2CC[C@H]3OCC[C@H]3C2)[nH]1

| conformer | shape | energy above the lowest (kJ/mol) |
| --- | --- | --- |
| 1 | C1-O2-C3-N4 -1°; N5-C6-N7-C8 8°; N7-C8-C9-C10 1° | 0.00 |
| 2 | C1-O2-C3-N4 0°; N5-C6-N7-C8 -1°; N7-C8-C9-C10 121° | 0.38 |
| 3 | C1-O2-C3-N4 -1°; N5-C6-N7-C8 -15°; N7-C8-C9-C10 -4° | 1.03 |
| 4 | C1-O2-C3-N4 0°; N5-C6-N7-C8 -7°; N7-C8-C9-C10 -117° | 1.56 |
| 5 | C1-O2-C3-N4 0°; N5-C6-N7-C8 -2°; N7-C8-C9-C10 -124° | 1.73 |